Tautomeric equilibria, calculated (gas phase, 298.15 K, machine-learned potential, ±2 kJ/mol):

| tautomer A | tautomer B | ΔH (A to B) (kJ/mol) | ΔG (A to B) (kJ/mol) |
| --- | --- | --- | --- |
| C#CC1=CC(C#N)=CC(=O)C1 | C#Cc1cc(O)cc(C#N)c1 | -79 | -75 |